Acidities of C(=CC1CCCCC1)c1ncc[nH]1 (calculated, gas phase, 298.15 K, ±0.6 kcal/mol):

{"ion_formed": "C(=CC1CCCCC1)c1ncc[n-]1", "atom": "N", "deprotonation_enthalpy_kcal_per_mol": 344.4}